## Conformers of COCOC(=O)Cc1ccc([N+](=O)[O-])cc1, calculated (isolated molecules, atoms numbered as in the SMILES, hydrogens last, ±0.1 kcal/mol)

conformer: shape, ΔE (kcal/mol)
1: C1-O2-C3-O4 -72°; O2-C3-O4-C5 102°; C3-O4-C5-O6 7°; O4-C5-C7-C8 87°; C5-C7-C8-C9 80°, 0.00
2: C1-O2-C3-O4 65°; O2-C3-O4-C5 79°; C3-O4-C5-O6 11°; O4-C5-C7-C8 70°; C5-C7-C8-C9 69°, 0.07
3: C1-O2-C3-O4 -71°; O2-C3-O4-C5 174°; C3-O4-C5-O6 3°; O4-C5-C7-C8 72°; C5-C7-C8-C9 84°, 0.80
4: C1-O2-C3-O4 72°; O2-C3-O4-C5 177°; C3-O4-C5-O6 3°; O4-C5-C7-C8 85°; C5-C7-C8-C9 81°, 1.20
5: C1-O2-C3-O4 -70°; O2-C3-O4-C5 -176°; C3-O4-C5-O6 -2°; O4-C5-C7-C8 -82°; C5-C7-C8-C9 93°, 1.20